Computed geometry of C#C[C@@H]1OCCC[C@@H](C(=O)Oc2nn[nH]n2)S1, C9H10N4O3S (isolated molecules, Å, at the energy minimum)

Rotational constants (GHz): 0.974, 0.232, 0.214

27
C9H10N4O3S
N -4.797 1.839 -1.469
H 3.767 -1.485 1.356
C -2.929 0.863 -1.403
H 2.485 2.267 1.340
H -5.501 0.583 -2.914
H 0.543 -0.170 -0.567
H 2.755 -1.058 -0.023
O 3.045 0.364 1.462
H 2.544 1.501 -2.818
C 2.444 1.441 -1.762
N -4.731 0.830 -2.316
O -1.643 0.606 -1.077
C 2.841 -0.994 1.067
H 0.298 -2.389 0.268
H 1.913 -2.701 1.957
C -1.468 -0.169 0.048
H 1.566 -1.182 2.753
C 0.319 -1.620 1.044
S 0.432 1.167 1.372
C 2.334 1.400 -0.562
H -0.480 -1.859 1.746
C 1.661 -1.655 1.776
N -3.581 0.176 -2.322
O -2.376 -0.654 0.649
C 2.195 1.316 0.894
N -3.635 1.874 -0.869
C -0.001 -0.290 0.370